Enthalpies of homolysis, computed (gas phase, 298.15 K, some bonds left out, machine-learned potential, ±3 kJ/mol)

**COc1csc(C(N)=O)n1**

bond: radicals formed; enthalpy of homolysis (kJ/mol)
C-H: COc1[c]sc(C(N)=O)n1 + [H] (hydrogen atom); 499
C-O: C[O] (methoxy radical) + NC(=O)c1n[c]cs1; 439
C-C: COc1cs[c]n1 + N[C]=O; 433
C-N: COc1csc([C]=O)n1 + [NH2] (amino radical); 430
C-H: [CH2]Oc1csc(C(N)=O)n1 + [H] (hydrogen atom); 412
C-O: [CH3] (methyl radical) + NC(=O)c1nc([O])cs1; 260

**CC(=O)Oc1cccc(C(=O)OCC(F)(F)F)c1**

C-F: CC(=O)Oc1cccc(C(=O)OC[C](F)F)c1 + [F] (fluorine atom); 531
C-H: CC(=O)Oc1[c]c(C(=O)OCC(F)(F)F)ccc1 + [H] (hydrogen atom); 482
C-H: CC(=O)Oc1cc[c]c(C(=O)OCC(F)(F)F)c1 + [H] (hydrogen atom); 480
C-H: CC(=O)Oc1[c]ccc(C(=O)OCC(F)(F)F)c1 + [H] (hydrogen atom); 476
C-H: CC(=O)Oc1c[c]cc(C(=O)OCC(F)(F)F)c1 + [H] (hydrogen atom); 475
C-C: CC(=O)Oc1c[c]ccc1 + O=[C]OCC(F)(F)F; 458
C-O: CC(=O)Oc1cccc([C]=O)c1 + [O]CC(F)(F)F; 420
C-O: CC([O])=O + O=C(OCC(F)(F)F)c1c[c]ccc1; 419
C-H: CC(=O)Oc1cccc(C(=O)O[CH]C(F)(F)F)c1 + [H] (hydrogen atom); 417
C-H: [CH2]C(=O)Oc1cccc(C(=O)OCC(F)(F)F)c1 + [H] (hydrogen atom); 412
C-C: [CH2]OC(=O)c1cccc(OC(C)=O)c1 + F[C](F)F; 403
C-C: [CH3] (methyl radical) + O=[C]Oc1cccc(C(=O)OCC(F)(F)F)c1; 393
C-O: CC(=O)Oc1cccc(C([O])=O)c1 + [CH2]C(F)(F)F; 369
C-O: C[C]=O (acetyl radical) + [O]c1cccc(C(=O)OCC(F)(F)F)c1; 325

**O=C(CC(F)(F)F)c1nc2ccccc2[nH]1**

C-F: O=C(C[C](F)F)c1nc2ccccc2[nH]1 + [F] (fluorine atom); 529
C-H: O=C(CC(F)(F)F)c1nc2[c]cccc2[nH]1 + [H] (hydrogen atom); 481
C-H: O=C(CC(F)(F)F)c1nc2ccc[c]c2[nH]1 + [H] (hydrogen atom); 477
C-H: O=C(CC(F)(F)F)c1nc2c[c]ccc2[nH]1 + [H] (hydrogen atom); 474
C-H: O=C(CC(F)(F)F)c1nc2cc[c]cc2[nH]1 + [H] (hydrogen atom); 474
N-H: O=C(CC(F)(F)F)C1=Nc2ccccc2[N]1 + [H] (hydrogen atom); 442
C-C: O=[C]CC(F)(F)F + [c]1nc2ccccc2[nH]1; 442
C-H: O=C([CH]C(F)(F)F)c1nc2ccccc2[nH]1 + [H] (hydrogen atom); 408
C-C: [CH2]C(=O)c1nc2ccccc2[nH]1 + F[C](F)F; 379
C-C: O=[C]c1nc2ccccc2[nH]1 + [CH2]C(F)(F)F; 374

**C=Cc1cccc(C=O)c1C(C)(C)C**

C-H: C=Cc1cc[c]c(C=O)c1C(C)(C)C + [H] (hydrogen atom); 473
C-H: C=Cc1c[c]cc(C=O)c1C(C)(C)C + [H] (hydrogen atom); 473
C-H: C=Cc1[c]ccc(C=O)c1C(C)(C)C + [H] (hydrogen atom); 469
C-H: [CH]=Cc1cccc(C=O)c1C(C)(C)C + [H] (hydrogen atom); 468
C-C: [CH]=C (vinyl radical) + CC(C)(C)c1[c]cccc1C=O; 434
C-H: C=[C]c1cccc(C=O)c1C(C)(C)C + [H] (hydrogen atom); 418
C-H: [CH2]C(C)(C)c1c(C=C)cccc1C=O + [H] (hydrogen atom); 406
C-H: C=Cc1cccc([C]=O)c1C(C)(C)C + [H] (hydrogen atom); 362
C-C: C=Cc1ccc[c]c1C(C)(C)C + [CH]=O (formyl radical); 360
C-C: C=Cc1[c]c(C=O)ccc1 + C[C](C)C (tert-butyl radical); 345
C-C: C=Cc1cccc(C=O)c1[C](C)C + [CH3] (methyl radical); 286

**C=CN1CCC(F)C1**

C-H: [CH]=CN1CCC(F)C1 + [H] (hydrogen atom); 473
C-F: C=CN1C[CH]CC1 + [F] (fluorine atom); 473
C-H: C=[C]N1CCC(F)C1 + [H] (hydrogen atom); 447
C-H: C=CN1CC[C](F)C1 + [H] (hydrogen atom); 418
C-H: C=CN1C[CH]C(F)C1 + [H] (hydrogen atom); 417
C-N: [CH]=C (vinyl radical) + FC1CC[N]C1; 397
C-H: C=CN1[CH]CC(F)C1 + [H] (hydrogen atom); 377
C-H: C=CN1[CH]C(F)CC1 + [H] (hydrogen atom); 363

**Cc1ccc(OC(O)S(=O)(=O)NC23CCCCC2CCC3)nn1**

C-H: Cc1c[c]c(OC(O)S(=O)(=O)NC23CCCCC2CCC3)nn1 + [H] (hydrogen atom); 474
C-H: Cc1[c]cc(OC(O)S(=O)(=O)NC23CCCCC2CCC3)nn1 + [H] (hydrogen atom); 465
N-H: Cc1ccc(OC(O)S(=O)(=O)[N]C23CCCCC2CCC3)nn1 + [H] (hydrogen atom); 439
C-C: [CH3] (methyl radical) + O=S(=O)(NC12CCCCC1CCC2)C(O)Oc1cc[c]nn1; 429
C-O: Cc1ccc(O[CH]S(=O)(=O)NC23CCCCC2CCC3)nn1 + [OH] (hydroxyl radical); 423
C-H: Cc1ccc(O[C](O)S(=O)(=O)NC23CCCCC2CCC3)nn1 + [H] (hydrogen atom); 418
C-H: Cc1ccc(OC(O)S(=O)(=O)NC23[CH]CCCC2CCC3)nn1 + [H] (hydrogen atom); 414
C-H: Cc1ccc(OC(O)S(=O)(=O)NC23CC[CH]CC2CCC3)nn1 + [H] (hydrogen atom); 413
C-H: Cc1ccc(OC(O)S(=O)(=O)NC23C[CH]CCC2CCC3)nn1 + [H] (hydrogen atom); 413
C-H: Cc1ccc(OC(O)S(=O)(=O)NC23CCC[CH]C2CCC3)nn1 + [H] (hydrogen atom); 409
C-H: Cc1ccc(OC(O)S(=O)(=O)NC23[CH]CCC2CCCC3)nn1 + [H] (hydrogen atom); 408
C-H: Cc1ccc(OC(O)S(=O)(=O)NC23CC[CH]C2CCCC3)nn1 + [H] (hydrogen atom); 403
C-H: Cc1ccc(OC(O)S(=O)(=O)NC23C[CH]CC2CCCC3)nn1 + [H] (hydrogen atom); 402
C-H: Cc1ccc(OC(O)S(=O)(=O)NC23CCCC[C]2CCC3)nn1 + [H] (hydrogen atom); 397
C-H: [CH2]c1ccc(OC(O)S(=O)(=O)NC23CCCCC2CCC3)nn1 + [H] (hydrogen atom); 386
C-N: Cc1ccc(OC(O)S([NH])(=O)=O)nn1 + C1CCC2CCC[C]2C1; 374
C-O: Cc1ccc([O])nn1 + O=S(=O)([CH]O)NC12CCCCC1CCC2; 313
N-S: Cc1ccc(OC(O)[S](=O)=O)nn1 + [NH]C12CCCCC1CCC2; 303
C-S: Cc1ccc(O[CH]O)nn1 + O=[S](=O)NC12CCCCC1CCC2; 277